Calculated positions (Å), relaxed molecules. Atoms in no particular order

atom x y z
C1 0.27 -1.31 1.33
C2 1.33 1.48 0.19
C3 0.67 -0.95 0.04
H4 2.62 -0.21 0.48
H5 1.01 1.52 1.24
H6 -1.01 3.76 -1.00
C7 0.93 4.37 -0.59
H8 0.53 1.94 -1.75
C9 -0.18 3.44 -0.38
C10 0.22 2.00 -0.70
H11 2.11 0.03 -1.18
H12 -0.50 3.52 0.66
C13 -0.77 -2.21 1.54
C14 0.00 -1.51 -1.05
C15 1.77 0.06 -0.15
O16 -2.80 -3.98 1.78
C17 -1.04 -2.41 -0.87
N18 -2.50 -3.70 0.63
H19 -1.56 -2.86 -1.70
H20 -0.67 1.37 -0.59
C21 -1.41 -2.74 0.42
H22 0.78 -0.89 2.19
N23 1.83 5.07 -0.76
O24 -3.05 -4.15 -0.37
H25 -1.08 -2.50 2.52
H26 0.31 -1.24 -2.05
H27 2.20 2.15 0.11

Bonds of each atom but hydrogen, with their lengths:
C1: C3 1.40, C13 1.39, H22 1.08
C2: H5 1.10, C10 1.51, C15 1.52, H27 1.10
C3: C1 1.40, C14 1.40, C15 1.51
C7: C9 1.46, N23 1.15
C9: H6 1.08, C7 1.46, C10 1.53, H12 1.09
C10: C2 1.51, H8 1.10, C9 1.53, H20 1.10
C13: C1 1.39, C21 1.39, H25 1.07
C14: C3 1.40, C17 1.39, H26 1.08
C15: C2 1.52, C3 1.51, H4 1.09, H11 1.09
O16: N18 1.22
C17: C14 1.39, H19 1.08, C21 1.38
N18: O16 1.22, C21 1.47, O24 1.23
C21: C13 1.39, C17 1.38, N18 1.47
N23: C7 1.15
O24: N18 1.23

Double bond: O16=N18
Triple bond: C7#N23
Aromatic bonds: C1:C3, C1:C13, C3:C14, C13:C21, C14:C17, C17:C21

SMILES: N#CCCCCc1ccc([N+](=O)[O-])cc1

Atoms in the order of the SMILES: N23, C7, C9, C10, C2, C15, C3, C14, C17, C21, N18, O16, O24, C13, C1


atom x y z
H1 -0.78 0.49 -3.17
C2 -0.74 -0.60 -3.05
H3 1.24 1.21 4.93
O4 -1.65 -1.63 -1.04
C5 2.18 0.90 4.49
H6 0.24 -0.94 -3.38
C7 2.14 1.08 2.99
O8 -1.70 -1.25 -3.81
H9 -2.96 0.39 -3.95
O10 2.85 1.84 2.38
H11 0.61 -0.33 2.89
O12 0.11 -0.19 -0.92
N13 1.19 0.29 2.36
C14 -0.86 -0.90 -1.56
C15 1.01 0.34 0.99
H16 1.65 1.01 0.45
H17 2.34 -0.15 4.74
H18 2.99 1.49 4.88
N19 0.10 -0.40 0.48
C20 -2.99 -0.67 -3.68
H21 -3.64 -1.21 -4.36
H22 -3.36 -0.78 -2.66

Bonds of each atom but hydrogen, with their lengths:
C2: H1 1.10, H6 1.09, O8 1.39, C14 1.52
O4: C14 1.19
C5: H3 1.08, C7 1.51, H17 1.09, H18 1.08
C7: C5 1.51, O10 1.21, N13 1.39
O8: C2 1.39, C20 1.42
O10: C7 1.21
O12: C14 1.36, N19 1.42
N13: C7 1.39, H11 1.00, C15 1.38
C14: C2 1.52, O4 1.19, O12 1.36
C15: N13 1.38, H16 1.07, N19 1.28
N19: O12 1.42, C15 1.28
C20: O8 1.42, H9 1.09, H21 1.08, H22 1.09

Double bonds: O4=C14, C7=O10, C15=N19

SMILES: COCC(=O)O/N=C/NC(C)=O

Atoms in the order of the SMILES: C20, O8, C2, C14, O4, O12, N19, C15, N13, C7, C5, O10


atom x y z
O1 3.28 -1.03 0.76
H2 1.35 -2.15 -0.34
C3 2.07 -1.15 -2.06
C4 1.52 -0.73 -3.21
H5 -0.30 -1.69 1.31
S6 -0.27 -0.46 -0.78
H7 -1.92 1.55 0.14
H8 0.52 -0.34 -3.26
C9 1.41 -1.13 -0.71
C10 -2.30 1.13 1.07
H11 1.31 1.34 0.11
C12 2.36 -0.41 0.26
C13 -3.68 1.44 1.44
H14 -4.22 0.75 2.07
H15 -4.28 2.06 0.78
C16 -0.74 -0.80 0.87
H17 -1.92 -0.41 2.55
H18 3.08 -1.54 -2.05
C19 -1.64 -0.09 1.56
N20 2.15 0.91 0.45
H21 2.09 -0.79 -4.13
O22 -2.60 2.11 2.07
H23 2.74 1.40 1.09

Bonds of each atom but hydrogen, with their lengths:
O1: C12 1.22
C3: C4 1.34, C9 1.50, H18 1.08
C4: C3 1.34, H8 1.07, H21 1.08
S6: C9 1.81, C16 1.75
C9: H2 1.09, C3 1.50, S6 1.81, C12 1.54
C10: H7 1.09, C13 1.46, C19 1.47, O22 1.43
C12: O1 1.22, C9 1.54, N20 1.35
C13: C10 1.46, H14 1.08, H15 1.09, O22 1.42
C16: H5 1.09, S6 1.75, C19 1.34
C19: C10 1.47, C16 1.34, H17 1.08
N20: H11 1.00, C12 1.35, H23 1.00
O22: C10 1.43, C13 1.42

Double bonds: O1=C12, C3=C4, C16=C19

SMILES: C=C[C@H](S/C=C\[C@H]1CO1)C(N)=O

Atoms in the order of the SMILES: C4, C3, C9, S6, C16, C19, C10, C13, O22, C12, N20, O1


atom x y z
C1 1.35 -0.56 0.14
N2 -0.19 0.99 1.20
C3 3.06 -1.95 -1.18
H4 3.16 -2.81 -0.54
H5 1.29 -1.29 0.92
H6 0.58 -0.13 2.77
C7 0.63 0.59 0.18
H8 -1.00 0.59 3.06
H9 -1.61 2.36 1.81
C10 -2.36 1.42 0.01
C11 3.29 -0.49 -2.84
C12 -3.36 -0.86 0.25
H13 -3.00 2.27 -0.26
O14 2.39 0.03 -1.96
H15 3.50 0.12 -3.71
C16 2.26 -0.87 -0.94
C17 -0.38 0.10 2.31
H18 -0.74 2.79 0.35
C19 3.73 -1.69 -2.42
H20 -1.95 1.02 -0.92
C21 -1.22 1.96 0.87
H22 -3.97 -1.57 0.78
C23 -3.19 0.38 0.70
H24 -3.68 0.68 1.62
H25 -0.86 -0.84 2.02
H26 0.71 1.29 -0.64
H27 4.44 -2.32 -2.92
H28 -2.89 -1.20 -0.67

Bonds of each atom but hydrogen, with their lengths:
C1: H5 1.07, C7 1.36, C16 1.45
N2: C7 1.37, C17 1.44, C21 1.45
C3: H4 1.08, C16 1.37, C19 1.43
C7: C1 1.36, N2 1.37, H26 1.08
C10: H13 1.10, H20 1.09, C21 1.53, C23 1.50
C11: O14 1.36, H15 1.08, C19 1.35
C12: H22 1.08, C23 1.33, H28 1.09
O14: C11 1.36, C16 1.37
C16: C1 1.45, C3 1.37, O14 1.37
C17: N2 1.44, H6 1.09, H8 1.09, H25 1.09
C19: C3 1.43, C11 1.35, H27 1.07
C21: N2 1.45, H9 1.09, C10 1.53, H18 1.09
C23: C10 1.50, C12 1.33, H24 1.08

Double bonds: C1=C7, C12=C23
Aromatic bonds: C3:C16, C3:C19, C11:O14, C11:C19, O14:C16

SMILES: C=CCCN(C)/C=C/c1ccco1

Atoms in the order of the SMILES: C12, C23, C10, C21, N2, C17, C7, C1, C16, C3, C19, C11, O14


atom x y z
C1 0.63 -0.60 0.29
H2 -0.03 1.34 -1.54
S3 2.44 -0.23 2.51
C4 1.34 -0.46 1.26
H5 1.69 -0.77 3.48
C6 -0.84 0.69 -1.22
H7 -1.10 -1.35 -0.61
O8 -1.57 1.26 -0.15
H9 0.24 -1.10 -1.72
H10 -0.97 1.32 0.60
C11 -0.28 -0.68 -0.86
H12 -1.54 0.59 -2.05

Bonds of each atom but hydrogen, with their lengths:
C1: C4 1.21, C11 1.47
S3: C4 1.68, H5 1.34
C4: C1 1.21, S3 1.68
C6: H2 1.09, O8 1.42, C11 1.52, H12 1.09
O8: C6 1.42, H10 0.96
C11: C1 1.47, C6 1.52, H7 1.09, H9 1.09

Triple bond: C1#C4

SMILES: OCCC#CS

Atoms in the order of the SMILES: O8, C6, C11, C1, C4, S3


atom x y z
C1 -0.41 -0.35 0.04
H2 -0.89 3.04 -0.31
H3 0.27 1.36 1.20
H4 -1.34 -0.52 0.61
H5 2.39 0.25 1.11
C6 -1.76 1.56 -1.57
C7 0.46 -1.34 2.54
H8 0.52 -0.29 2.83
H9 -1.99 1.96 0.51
H10 -2.38 2.26 -2.12
C11 -1.52 0.36 -2.10
C12 -0.71 -0.70 -1.42
P13 0.78 -1.59 0.75
C14 2.40 -0.72 0.61
O15 0.49 -0.89 -2.18
H16 -1.90 0.11 -3.08
H17 0.82 -1.76 -1.97
H18 -0.53 -1.72 2.79
C19 -1.21 2.00 -0.25
C20 -0.03 1.12 0.17
H21 1.20 -1.90 3.11
H22 2.65 -0.58 -0.44
H23 3.16 -1.35 1.07
H24 -1.28 -1.64 -1.43
H25 0.82 1.32 -0.48

Bonds of each atom but hydrogen, with their lengths:
C1: H4 1.10, C12 1.53, P13 1.86, C20 1.52
C6: H10 1.08, C11 1.33, C19 1.50
C7: H8 1.09, P13 1.84, H18 1.09, H21 1.09
C11: C6 1.33, C12 1.50, H16 1.08
C12: C1 1.53, C11 1.50, O15 1.43, H24 1.10
P13: C1 1.86, C7 1.84, C14 1.84
C14: H5 1.09, P13 1.84, H22 1.09, H23 1.09
O15: C12 1.43, H17 0.95
C19: H2 1.09, C6 1.50, H9 1.09, C20 1.53
C20: C1 1.52, H3 1.10, C19 1.53, H25 1.09

Double bond: C6=C11

SMILES: CP(C)[C@H]1CCC=C[C@H]1O

Atoms in the order of the SMILES: C14, P13, C7, C1, C20, C19, C6, C11, C12, O15


atom x y z
O1 0.78 -1.40 2.27
O2 -3.02 1.42 0.46
H3 -1.29 -0.67 -1.08
C4 1.97 0.19 -1.71
H5 -1.64 2.86 -1.04
H6 2.53 -0.39 -2.42
C7 0.56 1.66 0.20
N8 -2.09 -0.39 -0.55
H9 1.67 -1.53 1.92
H10 -1.71 1.66 -2.35
O11 3.60 -0.86 1.18
C12 0.75 0.77 -2.03
H13 0.34 0.63 -3.02
H14 0.00 2.21 0.94
C15 1.76 1.06 0.55
H16 -3.47 -1.05 0.84
C17 -2.28 0.95 -0.38
C18 -2.48 -1.31 0.50
N19 3.58 -0.48 0.01
H20 -2.51 -2.31 0.07
C21 0.01 1.46 -1.07
H22 -1.80 -1.98 2.45
H23 2.16 1.14 1.55
O24 4.44 -0.73 -0.82
C25 2.42 0.31 -0.40
H26 -1.51 -0.28 2.14
C27 -0.09 -1.58 1.26
C28 -1.43 1.83 -1.30
C29 -1.51 -1.27 1.68
O30 0.24 -1.95 0.16

Bonds of each atom but hydrogen, with their lengths:
O1: H9 0.97, C27 1.35
O2: C17 1.21
C4: H6 1.07, C12 1.39, C25 1.39
C7: H14 1.08, C15 1.39, C21 1.40
N8: H3 1.00, C17 1.36, C18 1.45
O11: N19 1.23
C12: C4 1.39, H13 1.08, C21 1.39
C15: C7 1.39, H23 1.08, C25 1.38
C17: O2 1.21, N8 1.36, C28 1.53
C18: N8 1.45, H16 1.08, H20 1.09, C29 1.53
N19: O11 1.23, O24 1.22, C25 1.46
C21: C7 1.40, C12 1.39, C28 1.50
O24: N19 1.22
C25: C4 1.39, C15 1.38, N19 1.46
C27: O1 1.35, C29 1.51, O30 1.21
C28: H5 1.08, H10 1.10, C17 1.53, C21 1.50
C29: C18 1.53, H22 1.09, H26 1.09, C27 1.51
O30: C27 1.21

Double bonds: O2=C17, O11=N19, C27=O30
Aromatic bonds: C4:C12, C4:C25, C7:C15, C7:C21, C12:C21, C15:C25

SMILES: O=C(O)CCNC(=O)Cc1ccc([N+](=O)[O-])cc1

Atoms in the order of the SMILES: O30, C27, O1, C29, C18, N8, C17, O2, C28, C21, C7, C15, C25, N19, O11, O24, C4, C12


atom x y z
B1 -0.98 -0.51 -0.75
O2 -0.91 0.50 -1.66
O3 -0.81 1.24 1.61
C4 1.09 0.41 0.44
H5 0.98 -1.49 -0.50
O6 -2.14 -1.22 -0.65
C7 0.33 -0.83 0.08
H8 2.71 0.04 -0.46
H9 -1.74 0.63 -2.12
C10 0.34 1.40 1.28
H11 -2.13 -1.88 0.04
N12 2.27 0.76 0.12
H13 0.92 2.29 1.57
H14 0.06 -1.36 1.00

Bonds of each atom but hydrogen, with their lengths:
B1: O2 1.36, O6 1.36, C7 1.58
O2: B1 1.36, H9 0.96
O3: C10 1.21
C4: C7 1.50, C10 1.50, N12 1.27
O6: B1 1.36, H11 0.95
C7: B1 1.58, C4 1.50, H5 1.09, H14 1.10
C10: O3 1.21, C4 1.50, H13 1.10
N12: C4 1.27, H8 1.02

Double bonds: O3=C10, C4=N12

SMILES: N=C(C=O)CB(O)O

Atoms in the order of the SMILES: N12, C4, C10, O3, C7, B1, O2, O6